Computed geometry (isolated molecules, Å, at the energy minimum):

**N#CC(CO)CO, C4H7NO2**

14
N#CC(CO)CO C4H7NO2
C -0.88 -1.00 0.53
C 1.24 0.13 1.12
N 2.36 0.01 1.41
H -0.98 -1.46 1.52
O -0.23 -1.93 -0.29
O 0.56 0.40 -1.70
C -0.10 1.11 -0.67
H 1.50 0.39 -1.50
H -0.65 0.95 1.40
H -1.89 -0.77 0.17
C -0.13 0.33 0.65
H -0.01 -1.49 -1.11
H 0.36 2.09 -0.51
H -1.13 1.26 -1.01

Rotational constants (GHz): 2.971, 2.505, 1.887

**N#C[C@H](CO)Cc1ccc([N+](=O)[O-])cc1, C10H10N2O3**

25
N#C[C@H](CO)Cc1ccc([N+](=O)[O-])cc1 C10H10N2O3
C -0.06 0.59 0.43
C -1.09 -1.57 1.24
H 0.89 -3.29 1.88
H -2.01 1.46 0.18
O 1.07 -2.70 1.15
H 0.15 -1.96 -0.47
O 0.14 3.48 -3.54
C -0.13 -2.46 0.45
C -1.52 -2.28 2.44
N 1.01 2.80 -3.02
H 1.97 -0.10 0.42
H -0.63 -3.40 0.19
H 0.42 -0.43 2.25
O 2.16 2.70 -3.42
H -1.38 2.75 -1.85
C 0.64 2.03 -1.82
N -1.80 -2.87 3.40
C -0.66 2.12 -1.34
H -1.17 0.33 2.25
C 1.24 0.53 -0.07
C 1.60 1.25 -1.20
C -1.00 1.39 -0.21
C -0.45 -0.22 1.64
H 2.60 1.21 -1.61
H -1.97 -1.38 0.61

Rotational constants (GHz): 1.743, 0.259, 0.238

**N#CC[C@H](CN)CO, C5H10N2O**

18
N#CC[C@H](CN)CO C5H10N2O
O 1.02 -0.93 -1.72
H -0.34 -1.71 0.23
H 1.16 0.78 1.16
C -0.92 -0.84 2.04
C 0.09 -1.07 1.01
H 2.45 -0.62 -0.33
H 1.94 0.84 -1.17
H -2.00 -0.14 -0.70
N -1.33 0.50 -1.12
N -1.74 -0.61 2.82
H 0.91 -1.63 1.46
H -1.12 1.47 0.78
H -1.89 1.19 -1.60
C 1.59 -0.10 -0.73
C -0.52 1.15 -0.08
C 0.61 0.23 0.39
H -0.07 2.04 -0.52
H 0.16 -0.55 -1.93

Rotational constants (GHz): 3.186, 1.385, 1.168